Enthalpies of homolysis (computed, isolated molecules, 298.15 K, ±0.02 eV):

**CC(C)CN=CCBr**

bond: radicals formed, enthalpy of homolysis (eV)
C-C: [CH3] + C[CH]CN=CCBr, 3.881
C-C: C[CH]C + [CH2]N=CCBr, 3.295
C-N: [CH2]C(C)C + [N]=CCBr, 3.367
C-C: [CH]=NCC(C)C + [CH2]Br, 3.856
C-Br: [CH2]C=NCC(C)C + [Br], 2.540
C-H: [CH2]C(C)CN=CCBr + [H], 4.415
C-H: C[C](C)CN=CCBr + [H], 4.211
C-H: CC(C)[CH]N=CCBr + [H], 3.685
C-H: CC(C)CN=[C]CBr + [H], 4.283
C-H: CC(C)CN=C[CH]Br + [H], 3.829

**CC(C)CN=CCC#N**

C-C: [CH3] + C[CH]CN=CCC#N, 3.889
C-C: C[CH]C + [CH2]N=CCC#N, 3.361
C-N: [CH2]C(C)C + [N]=CCC#N, 3.404
C-C: [CH]=NCC(C)C + [CH2]C#N, 3.557
C-C: [CH2]C=NCC(C)C + [C]#N, 4.688
C-H: [CH2]C(C)CN=CCC#N + [H], 4.416
C-H: C[C](C)CN=CCC#N + [H], 4.236
C-H: CC(C)[CH]N=CCC#N + [H], 3.782
C-H: CC(C)CN=[C]CC#N + [H], 4.277
C-H: CC(C)CN=C[CH]C#N + [H], 3.661